# Calculated conformers of COC(=O)C[C@@](N)(O)OC (isolated molecules, atoms numbered as in the SMILES, hydrogens last, ±0.4 kJ/mol)

conformer: shape, relative energy (kJ/mol)
1: C1-O2-C3-O4 2°; O2-C3-C5-C6 131°; C3-C5-C6-N7 -60°; C5-C6-N7-H16 -72°; C5-C6-O8-H18 -42°; hydrogen bond O8-H···O4 1.92 Å, 0.0
2: C1-O2-C3-O4 0°; O2-C3-C5-C6 -143°; C3-C5-C6-N7 -180°; C5-C6-N7-H16 177°; C5-C6-O8-H18 48°; hydrogen bond O8-H···O4 1.93 Å, 0.1
3: C1-O2-C3-O4 0°; O2-C3-C5-C6 -141°; C3-C5-C6-N7 -60°; C5-C6-N7-H16 -72°; C5-C6-O8-H18 -152°; hydrogen bond N7-H···O4 2.14 Å, 1.2
4: C1-O2-C3-O4 1°; O2-C3-C5-C6 115°; C3-C5-C6-N7 69°; C5-C6-N7-H16 -40°; C5-C6-O8-H18 -104°; hydrogen bond N7-H···O4 2.18 Å, 3.4
5: C1-O2-C3-O4 1°; O2-C3-C5-C6 127°; C3-C5-C6-N7 62°; C5-C6-N7-H16 -35°; C5-C6-O8-H18 65°; hydrogen bond N7-H···O4 2.15 Å, 6.0